Electron affinities of radicals, calculated (isolated molecules, 298.15 K, machine-learned potential, ±2 kJ/mol):

radical: anion; electron affinity (kJ/mol)
[NH]CC1CCC(N)CC1C(F)(F)F: [NH-]CC1CCC(N)CC1C(F)(F)F; 112.9
[NH]C1CCC(CN)C(C(F)(F)F)C1: [NH-]C1CCC(CN)C(C(F)(F)F)C1; 114.9
COC(=O)c1ccnc(C[NH])c1: COC(=O)c1ccnc(C[NH-])c1; 125.1
COCC([CH]C=O)c1ccc([N+](=O)[O-])cc1: COCC([CH-]C=O)c1ccc([N+](=O)[O-])cc1; 244.4
[O]C(=O)c1ccccn1: O=C([O-])c1ccccn1; 342.0